Geometry and vibrations (calculated, isolated molecules, Å, at the energy minimum)

**C#C[C@@H](CC)CF, C6H9F**

Frequencies (harmonic, cm-1): 95, 119, 140, 181, 241, 265, 330, 476, 507, 538, 649, 657, 772, 839, 954, 987, 1052, 1071, 1108, 1146, 1176, 1264, 1284, 1326, 1355, 1384, 1420, 1425, 1499, 1508, 1515, 1518, 2172, 3036, 3039, 3048, 3065, 3096, 3116, 3125, 3127, 3464
Zero-point energy: 84.5 kcal/mol
Entropy at 298.15 K (vibrations below 60 cm^-1 counted as 60): 368.7 J/(mol K)
Rotational constants (GHz): 3.021, 2.040, 1.291

16
C#C[C@@H](CC)CF C6H9F
C -0.17 -0.31 -2.60
C -0.20 0.08 -1.46
C -0.19 0.58 -0.08
C 0.27 -0.49 0.91
C -0.68 -1.67 0.98
C 0.70 1.82 -0.04
F 0.64 2.38 1.23
H -0.15 -0.67 -3.60
H -1.20 0.90 0.18
H 1.27 -0.82 0.61
H 0.37 -0.02 1.89
H -1.67 -1.34 1.28
H -0.33 -2.41 1.69
H -0.77 -2.15 0.00
H 0.38 2.56 -0.76
H 1.74 1.55 -0.24

**CN(/C=C/P(C)C)CCN, C7H17N2P**

Frequencies (harmonic, cm-1): 36, 49, 88, 92, 114, 184, 203, 209, 219, 237, 263, 282, 287, 307, 312, 383, 468, 478, 556, 688, 718, 770, 793, 830, 848, 869, 874, 885, 926, 942, 966, 988, 1035, 1099, 1132, 1149, 1175, 1212, 1266, 1310, 1311, 1326, 1360, 1376, 1390, 1400, 1429, 1460, 1466, 1467, 1476, 1481, 1486, 1493, 1496, 1523, 1656, 1670, 2989, 3020, 3022, 3024, 3042, 3077, 3079, 3092, 3106, 3107, 3125, 3125, 3127, 3133, 3155, 3497, 3580
Zero-point energy: 149.8 kcal/mol
Entropy at 298.15 K (vibrations below 60 cm^-1 counted as 60): 481.8 J/(mol K)
Rotational constants (GHz): 2.026, 0.499, 0.451

27
CN(/C=C/P(C)C)CCN C7H17N2P
C 0.52 -1.08 -1.97
N 1.28 -0.53 -0.87
C 0.66 0.34 -0.02
C -0.59 0.85 -0.14
P -1.15 2.08 1.05
C -2.83 1.43 1.42
C -1.64 3.45 -0.09
C 2.39 -1.33 -0.37
C 1.95 -2.64 0.28
N 1.06 -2.51 1.42
H 1.19 -1.67 -2.60
H -0.30 -1.73 -1.63
H 0.10 -0.28 -2.56
H 1.28 0.66 0.81
H -1.24 0.54 -0.95
H -3.38 1.21 0.50
H -2.74 0.52 2.01
H -3.39 2.16 2.00
H -0.75 3.89 -0.53
H -2.29 3.09 -0.89
H -2.17 4.22 0.48
H 2.93 -0.72 0.36
H 3.07 -1.54 -1.19
H 1.46 -3.27 -0.47
H 2.85 -3.18 0.60
H 1.50 -1.99 2.17
H 0.23 -1.99 1.16

**N#CC[C@@H](F)C#N, C4H3FN2**

Frequencies (harmonic, cm-1): 74, 119, 181, 253, 355, 368, 505, 540, 573, 874, 944, 985, 1078, 1125, 1255, 1306, 1380, 1402, 1465, 2302, 2308, 3078, 3095, 3134
Zero-point energy: 41.0 kcal/mol
Entropy at 298.15 K (vibrations below 60 cm^-1 counted as 60): 347.0 J/(mol K)
Rotational constants (GHz): 7.387, 1.469, 1.277

10
N#CC[C@@H](F)C#N C4H3FN2
N -2.42 -1.34 1.09
C -1.45 -0.73 0.94
C -0.22 0.03 0.73
C 0.22 -0.02 -0.73
F -0.71 0.61 -1.51
C 1.52 0.65 -0.88
N 2.55 1.16 -0.96
H 0.57 -0.39 1.36
H -0.37 1.07 1.02
H 0.31 -1.05 -1.07

**C[C@@]1(F)CO[C@H](OC(F)(F)F)S1, C5H6F4O2S**

Frequencies (harmonic, cm-1): 26, 31, 68, 155, 177, 233, 274, 295, 352, 370, 381, 428, 446, 509, 550, 596, 623, 632, 672, 698, 845, 889, 913, 968, 981, 998, 1030, 1127, 1145, 1194, 1207, 1235, 1263, 1281, 1308, 1328, 1384, 1404, 1420, 1488, 1498, 1514, 3049, 3069, 3136, 3144, 3145, 3148
Zero-point energy: 75.2 kcal/mol
Entropy at 298.15 K (vibrations below 60 cm^-1 counted as 60): 440.7 J/(mol K)
Rotational constants (GHz): 1.873, 0.448, 0.439

18
C[C@@]1(F)CO[C@H](OC(F)(F)F)S1 C5H6F4O2S
C 1.11 -2.35 -1.16
C 0.31 -1.07 -1.16
F -0.32 -0.97 -2.39
C -0.77 -0.98 -0.08
O -0.23 -0.29 1.04
C 0.42 0.84 0.60
O -0.50 1.88 0.25
C -0.83 2.71 1.25
F -1.72 3.57 0.79
F 0.23 3.40 1.70
F -1.35 2.08 2.31
S 1.37 0.39 -0.87
H 1.92 -2.30 -1.88
H 1.53 -2.51 -0.17
H 0.45 -3.18 -1.41
H -1.62 -0.43 -0.50
H -1.08 -1.96 0.27
H 1.08 1.19 1.39

**CC(C)(C)[C@H]1C=C[C@@H](C#N)C=C1, C11H15N**

Frequencies (harmonic, cm-1): 35, 48, 137, 141, 206, 240, 259, 271, 272, 320, 334, 364, 399, 406, 446, 456, 570, 579, 585, 587, 696, 755, 810, 876, 879, 944, 951, 952, 960, 982, 1002, 1003, 1005, 1030, 1053, 1055, 1120, 1191, 1207, 1226, 1258, 1263, 1306, 1329, 1341, 1371, 1402, 1404, 1409, 1430, 1442, 1486, 1492, 1496, 1510, 1516, 1527, 1688, 1732, 2286, 2995, 3025, 3027, 3028, 3034, 3098, 3102, 3108, 3112, 3115, 3116, 3170, 3170, 3190, 3191
Zero-point energy: 146.6 kcal/mol
Entropy at 298.15 K (vibrations below 60 cm^-1 counted as 60): 446.5 J/(mol K)
Rotational constants (GHz): 1.606, 0.651, 0.635

27
CC(C)(C)[C@H]1C=C[C@@H](C#N)C=C1 C11H15N
C 0.70 -0.91 -1.22
C 0.64 -1.10 0.29
C 2.06 -1.15 0.86
C -0.04 -2.43 0.61
C -0.15 0.06 0.97
C 0.52 1.39 0.77
C 0.01 2.38 0.04
C -1.32 2.29 -0.65
C -1.14 2.27 -2.11
N -0.99 2.25 -3.26
C -2.11 1.08 -0.20
C -1.58 0.11 0.53
H 1.25 -1.74 -1.68
H 1.21 0.01 -1.48
H -0.30 -0.89 -1.66
H 2.64 -0.27 0.57
H 2.05 -1.21 1.95
H 2.59 -2.02 0.47
H 0.56 -3.26 0.23
H -0.16 -2.57 1.69
H -1.03 -2.50 0.15
H -0.13 -0.17 2.04
H 1.47 1.54 1.26
H 0.56 3.31 -0.08
H -1.90 3.19 -0.43
H -3.15 1.04 -0.51
H -2.22 -0.72 0.83

**COCN(C)C(=O)COC(C)=O, C7H13NO4**

Frequencies (harmonic, cm-1): 41, 57, 71, 82, 86, 98, 114, 135, 178, 220, 258, 311, 319, 353, 386, 460, 499, 509, 570, 598, 658, 713, 836, 863, 944, 974, 1013, 1050, 1064, 1071, 1114, 1138, 1155, 1160, 1176, 1232, 1274, 1312, 1315, 1323, 1384, 1410, 1422, 1447, 1472, 1477, 1482, 1482, 1488, 1497, 1507, 1515, 1518, 1532, 1745, 1805, 3010, 3051, 3056, 3066, 3082, 3086, 3115, 3124, 3145, 3145, 3154, 3166, 3182
Zero-point energy: 130.5 kcal/mol
Entropy at 298.15 K (vibrations below 60 cm^-1 counted as 60): 495.6 J/(mol K)
Rotational constants (GHz): 1.632, 0.578, 0.504

25
COCN(C)C(=O)COC(C)=O C7H13NO4
C -0.49 2.00 -1.60
O 0.74 1.68 -2.23
C 1.14 0.36 -2.01
N 1.54 0.11 -0.64
C 2.67 0.88 -0.16
C 0.77 -0.53 0.28
O 1.05 -0.53 1.47
C -0.44 -1.32 -0.22
O -1.14 -1.86 0.88
C -1.82 -0.94 1.59
C -2.34 -1.53 2.87
O -1.97 0.19 1.22
H -0.66 3.06 -1.78
H -1.31 1.43 -2.03
H -0.46 1.82 -0.52
H 2.00 0.21 -2.66
H 0.35 -0.34 -2.29
H 2.36 1.85 0.23
H 3.15 0.33 0.65
H 3.37 1.03 -0.98
H -1.10 -0.69 -0.81
H -0.11 -2.17 -0.82
H -2.73 -2.53 2.70
H -1.50 -1.61 3.56
H -3.09 -0.87 3.29